Computed isomers (isolated molecules, 298.15 K)

**C9H9NS (±0.5 kcal/mol)**

isomer                     enthalpy above the lowest of these (kcal/mol)
CSc1cccc2cc[nH]c12         0.0
N#CCCc1cccc(S)c1           6.9
CSCc1ccc(C#N)cc1           8.2
S=C=NCCc1ccccc1            9.7
C1=CC(c2cccs2)C=CN1        27.8
C=CC(=S)Cc1ccncc1          30.9
C=C/N=C/C=C/c1cccs1        38.8
C#Cc1cc(SC)cc(C)n1         42.9
CSC#CCc1ccncc1             49.6
Nc1ccc(C2=C[C@@H]2S)cc1    52.1
CC#C[C@@H]1N[C@H]1c1cccs1  69.9
CC#CN1C[C@@H]1c1cccs1      80.4

**C7H7NO3 (±0.2 kcal/mol)**

isomer                     enthalpy above the lowest of these (kcal/mol)
N#C/C=C/C(=O)OC[C@@H]1CO1  0.0
N#C/C=C\C(=O)OC[C@@H]1CO1  2.0

**C8H14N2OS (±0.2 kcal/mol)**

isomer                        enthalpy above the lowest of these (kcal/mol)
CS[C@@]1(C#N)CCC[C@@H](NO)C1  0.0
CS[C@@]1(C#N)CCC[C@H](NO)C1   1.1

**C6H10F3NO (±0.2 kcal/mol)**

isomer                         enthalpy above the lowest of these (kcal/mol)
NC[C@@H]1CO[C@@H](C(F)(F)F)C1  0.0
NC[C@@H]1CO[C@H](C(F)(F)F)C1   0.7

**C20H32O3 (±0.3 kcal/mol)**

isomer                                         enthalpy above the lowest of these (kcal/mol)
CO[C@@]1(CCCc2ccco2)OCCC[C@@H]2CCCCCC[C@@H]21  0.0
CO[C@@]1(CCCc2ccco2)OCCC[C@H]2CCCCCC[C@H]21    0.4
CO[C@@]1(CCCc2ccco2)OCCC[C@@H]2CCCCCC[C@H]21   0.4
CO[C@@]1(CCCc2ccco2)OCCC[C@H]2CCCCCC[C@@H]21   0.5

**C15H20N2O5S2 (±0.3 kcal/mol)**

isomer                                                                          enthalpy above the lowest of these (kcal/mol)
CC(=O)c1ncc(S(=O)(=O)[C@@]2(S)CO[C@@H]3[C@H](O)[C@@H](C)[C@@H]4CC[C@]342)[nH]1  0.0
CC(=O)c1ncc(S(=O)(=O)[C@@]2(S)CO[C@H]3[C@@H](O)[C@@H](C)[C@H]4CC[C@@]432)[nH]1  20.8

**C3H6BF3O (±0.4 kcal/mol)**

isomer        enthalpy above the lowest of these (kcal/mol)
CCBOC(F)(F)F  0.0
OCCBC(F)(F)F  48.0

**C7H8N2O3 (±0.2 kcal/mol)**

isomer                           enthalpy above the lowest of these (kcal/mol)
CC(=O)N[C@@H]1C[C@@H](C#N)OC1=O  0.0
CC(=O)N[C@@H]1C[C@H](C#N)OC1=O   0.2